# Computed isomers (gas phase, 298.15 K)

## C3H8BrNO2S2 (±1.7 kJ/mol)

| isomer | enthalpy above the lowest of these (kJ/mol) |
| --- | --- |
| CSCS(=O)(=O)NCBr | 0.0 |
| CSCNS(=O)(=O)CBr | 10.6 |

## C8H13BrSi (±0.8 kJ/mol)

| isomer | enthalpy above the lowest of these (kJ/mol) |
| --- | --- |
| C#C[C@]1([Si](C)(C)C)C[C@H]1Br | 0.0 |
| C#C[C@]1([Si](C)(C)C)C[C@@H]1Br | 1.6 |